**Bonds broken and formed (computed, isolated molecules, 298.15 K, bond dissociation enthalpies in kcal/mol, ±0.6 kcal/mol)**

CN(C)C1CN1c1ccc([N+](=O)[O-])cc1 + ClCl -> CN(C)C1CN1c1ccc([N+](=O)[O-])c(Cl)c1 + Cl
Broken: C-H in CN(C)C1CN1c1ccc([N+](=O)[O-])cc1 115.2, Cl-Cl in ClCl 57.8
Formed: C-Cl in CN(C)C1CN1c1ccc([N+](=O)[O-])c(Cl)c1 92.1, H-Cl in Cl 103.0
ΔH = 173.0 - 195.1 = -22.1 kcal/mol

CCc1ccc(C(C)C)cc1 + BrBr -> CC(C)c1ccc(CCBr)cc1 + Br
Broken: C-H in CCc1ccc(C(C)C)cc1 101.7, Br-Br in BrBr 46.0
Formed: C-Br in CC(C)c1ccc(CCBr)cc1 72.0, H-Br in Br 87.2
ΔH = 147.7 - 159.2 = -11.5 kcal/mol

C#CCCOCOCCC(C)=O + [H][H] -> C#CC + COCOCCC(C)=O
Broken: C-C in C#CCCOCOCCC(C)=O 77.0, H-H in [H][H] 104.1
Formed: C-H in C#CC 91.5, C-H in COCOCCC(C)=O 96.7
ΔH = 181.1 - 188.2 = -7.1 kcal/mol

CCC(=O)C=CCBr + ClCl -> CCC(=O)C=CC(Cl)Br + Cl
Broken: C-H in CCC(=O)C=CCBr 82.2, Cl-Cl in ClCl 57.8
Formed: C-Cl in CCC(=O)C=CC(Cl)Br 62.4, H-Cl in Cl 103.0
ΔH = 140.0 - 165.4 = -25.4 kcal/mol

O=C(O)CC=Cc1ccc(F)cc1 + F -> Fc1ccc(F)cc1 + C=CCC(=O)O
Broken: C-C in O=C(O)CC=Cc1ccc(F)cc1 117.5, F-H in F 136.3
Formed: C-F in Fc1ccc(F)cc1 126.3, C-H in C=CCC(=O)O 111.3
ΔH = 253.8 - 237.6 = 16.2 kcal/mol

O=[N+]([O-])C(c1ccccc1)C(F)(F)F + [H][H] -> F + O=[N+]([O-])C(c1ccccc1)C(F)F
Broken: F-C in O=[N+]([O-])C(c1ccccc1)C(F)(F)F 125.1, H-H in [H][H] 104.1
Formed: F-H in F 136.3, C-H in O=[N+]([O-])C(c1ccccc1)C(F)F 103.4
ΔH = 229.2 - 239.7 = -10.5 kcal/mol